# Enthalpies of isomers (calculated, isolated molecules, 298.15 K)

## C10H15F (±0.009 eV)

isomer: ΔH relative to the lowest isomer listed (eV)
C=C[C@@H](F)C[C@H](C=C)C(=C)C: 0.000
C=C[C@@H](F)C[C@@H](C=C)C(=C)C: 0.007

## CH7NOSi (±0.009 eV)

CO[SiH2]N: 0.000
NCO[SiH3]: 1.130

## C6H6O (±0.007 eV)

C#CC/C=C/C=O: 0.000
C#CC/C=C\C=O: 0.152

## C14H16N4O3S (±0.04 eV)

NC[C@@]1(C(=O)Nc2nccc3ocnc23)CC[C@H](C=O)CS1: 0.000
O=S(=O)(N[C@@H]1C[C@@H]2OCC[C@@H]2N1)c1cncc2cccnc12: 0.827
O=S(=O)(N[C@@H]1CCCc2ncnnc2C1)c1ccccc1O: 1.067
NS(=O)(=O)c1ccc2nnccc2c1C(=O)[C@@H]1CCCCN1: 1.287
O=S(=O)(Nc1ccccc1)[C@@H]1CCN[C@H]1Oc1cccnn1: 1.484
O[C@@H](c1cc(Oc2ncco2)cnn1)[C@@H]1CCN[C@H]2CS[C@@H]12: 2.663
N#Cc1nccc(S(=O)(=O)[C@@]23CCN(CC=O)CC[C@@H]2C3)n1: 2.811

## C11H12F3NO (±0.011 eV)

C[C@@H](CC(F)(F)F)/C(=N\O)c1ccccc1: 0.000
C[C@@H](CC(F)(F)F)/C(=N/O)c1ccccc1: 0.010

## C10H16O3 (±0.01 eV)

COC[C@@H]1CC[C@@H](CC(C)=O)C1=O: 0.000
COC[C@@H]1CC[C@H](CC(C)=O)C1=O: 0.041

## C10H18O3 (±0.01 eV)

CC(C)(C)[C@@H](O)CC(=O)C[C@H]1CO1: 0.000
CC(C)(C)[C@@H](O)CC(=O)C[C@@H]1CO1: 0.019

## C7H11NO2 (±0.009 eV)

C=CCOC/C=C/C(N)=O: 0.000
C=CCOC/C=C\C(N)=O: 0.058